Bond lengths and angles (calculated, gas phase, atoms numbered as in the SMILES, hydrogens last)

**COc1ccccc1NS(=O)(=O)c1cc(F)ccc1C(N)=O**

bond: length (Å)
C1-O2: 1.414
O2-C3: 1.356
C3:C4: 1.390
C4:C5: 1.394
C5:C6: 1.387
C6:C7: 1.392
C7:C8: 1.386
C8-N9: 1.426
N9-S10: 1.639
S10=O11: 1.424
S10=O12: 1.424
S10-C13: 1.774
C13:C14: 1.388
C14:C15: 1.384
C15-F16: 1.338
C15:C17: 1.381
C17:C18: 1.392
C18:C19: 1.392
C19-C20: 1.504
C20-N21: 1.358
C20=O22: 1.217
C8:C3: 1.403
C19:C13: 1.399

angle: value (degrees)
C1-O2-C3: 117.5
O2-C3-C4: 125.1
O2-C3-C8: 115.0
C4-C3-C8: 119.9
C3-C4-C5: 119.5
C4-C5-C6: 120.6
C5-C6-C7: 119.8
C6-C7-C8: 120.1
C7-C8-N9: 121.0
C7-C8-C3: 120.0
N9-C8-C3: 119.1
C8-N9-S10: 117.8
N9-S10-O11: 107.2
N9-S10-O12: 108.1

**COc1ccccc1OC(=O)[C@@H]1CC[C@H](C(C)=O)NC1**

bond: length (Å)
C1-O2: 1.416
O2-C3: 1.354
C3:C4: 1.390
C4:C5: 1.396
C5:C6: 1.385
C6:C7: 1.394
C7:C8: 1.378
C8-O9: 1.387
O9-C10: 1.365
C10=O11: 1.199
C10-C12: 1.502
C12-C13: 1.534
C13-C14: 1.524
C14-C15: 1.526
C15-C16: 1.532
C16-C17: 1.505
C16=O18: 1.212
C15-N19: 1.461
N19-C20: 1.460
C8:C3: 1.400
C20-C12: 1.526

angle: value (degrees)
C1-O2-C3: 116.9
O2-C3-C4: 125.5
O2-C3-C8: 115.7
C4-C3-C8: 118.7
C3-C4-C5: 119.8
C4-C5-C6: 120.8
C5-C6-C7: 119.5
C6-C7-C8: 119.7
C7-C8-O9: 119.7
C7-C8-C3: 121.4
O9-C8-C3: 118.8
C8-O9-C10: 116.0
O9-C10-O11: 123.6
O9-C10-C12: 110.3